Calculated reaction enthalpies from bond strengths (isolated molecules, 298.15 K, bond dissociation enthalpies in kJ/mol, from a machine-learned potential, ±1.9 kJ/mol)

NC1CNC1=O + chlorine (ClCl) → NC1C(=O)NC1Cl + hydrogen chloride (Cl)
Broken: C-H in NC1CNC1=O 409.7, Cl-Cl in chlorine (ClCl) 242.0
Formed: C-Cl in NC1C(=O)NC1Cl 352.0, H-Cl in hydrogen chloride (Cl) 431.1
ΔH = 651.7 - 783.1 = -131.4 kJ/mol